## Computed vibrations (isolated molecules, harmonic)

### O=C(N[C@H]1CO[C@H]2NCC[C@H]2SC1)[C@@H]1CCCCN[C@H]1O, C14H25N3O3S

Frequencies (harmonic, cm-1): 13, 24, 27, 41, 58, 63, 109, 132, 178, 204, 210, 226, 241, 245, 268, 291, 312, 314, 342, 364, 379, 406, 441, 461, 481, 511, 526, 546, 569, 588, 624, 639, 665, 686, 690, 740, 747, 770, 774, 826, 848, 854, 863, 877, 882, 896, 923, 934, 943, 951, 979, 988, 1010, 1023, 1028, 1047, 1058, 1068, 1074, 1087, 1100, 1126, 1133, 1159, 1170, 1185, 1186, 1208, 1220, 1235, 1235, 1240, 1260, 1263, 1264, 1276, 1285, 1294, 1312, 1318, 1322, 1334, 1344, 1348, 1363, 1366, 1371, 1378, 1379, 1388, 1391, 1400, 1401, 1425, 1456, 1459, 1466, 1489, 1493, 1498, 1505, 1507, 1513, 1527, 1528, 1559, 1692, 2988, 3001, 3014, 3017, 3019, 3022, 3042, 3044, 3049, 3053, 3065, 3067, 3072, 3072, 3079, 3091, 3095, 3106, 3111, 3113, 3124, 3550, 3561, 3627, 3665
Zero-point energy: 1059 kJ/mol
Entropy at 298.15 K (vibrations below 60 cm^-1 counted as 60): 602.9 J/(mol K)
Rotational constants (GHz): 0.533, 0.153, 0.141

### O=C(N[C@H]1CO[C@H]2NCC[C@@H]2SC1)[C@H]1CCCCN[C@H]1O, C14H25N3O3S

Frequencies (harmonic, cm-1): 15, 28, 38, 64, 68, 87, 120, 145, 165, 184, 211, 216, 217, 247, 283, 292, 306, 317, 335, 342, 356, 369, 423, 442, 453, 483, 517, 528, 538, 562, 565, 614, 665, 693, 738, 740, 746, 769, 774, 805, 831, 853, 865, 882, 891, 908, 921, 949, 960, 968, 987, 992, 999, 1021, 1046, 1049, 1056, 1071, 1100, 1102, 1115, 1123, 1145, 1148, 1168, 1180, 1187, 1200, 1204, 1217, 1227, 1237, 1246, 1262, 1275, 1286, 1303, 1305, 1319, 1323, 1323, 1335, 1340, 1348, 1363, 1371, 1381, 1386, 1390, 1393, 1398, 1404, 1413, 1415, 1458, 1469, 1472, 1488, 1493, 1497, 1498, 1506, 1512, 1523, 1535, 1549, 1710, 2995, 2998, 3006, 3009, 3019, 3027, 3033, 3040, 3040, 3047, 3049, 3059, 3062, 3068, 3086, 3090, 3099, 3106, 3110, 3121, 3130, 3541, 3585, 3627, 3678
Zero-point energy: 1059 kJ/mol
Entropy at 298.15 K (vibrations below 60 cm^-1 counted as 60): 602.7 J/(mol K)
Rotational constants (GHz): 0.488, 0.160, 0.153